Conformers, computed (gas phase, atoms numbered as in the SMILES, hydrogens last, machine-learned potential, ±0.1 kcal/mol)

**CC(C)C/C=N\CC=O**

conformer,shape,relative energy (kcal/mol)
1,C1-C2-C4-C5 -171°; C2-C4-C5-N6 -113°; C5-N6-C7-C8 167°; N6-C7-C8-O9 -158°,0.00
2,C1-C2-C4-C5 -172°; C2-C4-C5-N6 -126°; C5-N6-C7-C8 -72°; N6-C7-C8-O9 16°,0.09
3,C1-C2-C4-C5 -177°; C2-C4-C5-N6 80°; C5-N6-C7-C8 -120°; N6-C7-C8-O9 139°,0.46
4,C1-C2-C4-C5 60°; C2-C4-C5-N6 85°; C5-N6-C7-C8 -137°; N6-C7-C8-O9 147°,0.47
5,C1-C2-C4-C5 -176°; C2-C4-C5-N6 91°; C5-N6-C7-C8 -158°; N6-C7-C8-O9 155°,0.48

**CC#C[C@H]1C[C@H]1/C=C\CO**

conformer,shape,relative energy (kcal/mol)
1,C5-C6-C7-C8 141°; C7-C8-C9-O10 -111°; C8-C9-O10-H22 63°,0.00
2,C5-C6-C7-C8 -142°; C7-C8-C9-O10 -121°; C8-C9-O10-H22 53°,0.94
3,C5-C6-C7-C8 -69°; C7-C8-C9-O10 127°; C8-C9-O10-H22 -55°,2.44
4,C5-C6-C7-C8 -71°; C7-C8-C9-O10 125°; C8-C9-O10-H22 -54°,2.46
5,C5-C6-C7-C8 157°; C7-C8-C9-O10 -25°; C8-C9-O10-H22 -48°,2.48

**CC#C[C@H]1C[C@@H]1/C=C\CO**

conformer,shape,relative energy (kcal/mol)
1,C5-C6-C7-C8 -146°; C7-C8-C9-O10 128°; C8-C9-O10-H22 -61°,0.00
2,C5-C6-C7-C8 -148°; C7-C8-C9-O10 -125°; C8-C9-O10-H22 58°,0.22
3,C5-C6-C7-C8 56°; C7-C8-C9-O10 -126°; C8-C9-O10-H22 54°,0.28
4,C5-C6-C7-C8 45°; C7-C8-C9-O10 -108°; C8-C9-O10-H22 -168°,0.73
5,C5-C6-C7-C8 -147°; C7-C8-C9-O10 -136°; C8-C9-O10-H22 -174°,0.97